Reaction enthalpies from bond strengths (computed, gas phase, 298.15 K, bond dissociation enthalpies in kcal/mol, from a machine-learned potential, ±0.6 kcal/mol)

CC(=O)c1ccc(C)nn1 + BrBr → Cc1ccc(Br)nn1 + CC(=O)Br; broken C-C in CC(=O)c1ccc(C)nn1 95.5, Br-Br in BrBr 46.0; formed C-Br in Cc1ccc(Br)nn1 77.6, C-Br in CC(=O)Br 69.3; ΔH 141.5 - 146.9 = -5.4 kcal/mol

COC(=O)CN(C)C(=O)CN + CCl → COC(C)=O + CN(CCl)C(=O)CN; broken C-C in COC(=O)CN(C)C(=O)CN 85.4, C-Cl in CCl 83.6; formed C-C in COC(C)=O 94.5, C-Cl in CN(CCl)C(=O)CN 78.0; ΔH 169.0 - 172.5 = -3.5 kcal/mol